Distorted molecules: calculated positions (Å) and forces (eV/Å, ±0.009); atoms in the order of the SMILES, hydrogens last

# C=CC/C=C\C=C/CCl

Energy above the relaxed shape: 1.457 eV

Positions:
C1 2.808 -0.906 -0.970
C2 2.238 -0.076 -1.841
C3 1.164 0.955 -1.471
C4 0.853 1.076 -0.086
C5 -0.118 0.628 0.640
C6 -1.252 -0.197 0.039
C7 -2.417 -0.645 0.611
C8 -2.680 -0.327 2.050
Cl9 -2.739 -1.871 3.074
H10 2.475 -1.033 0.084
H11 3.498 -1.546 -1.384
H12 2.631 0.102 -2.841
H13 0.317 0.690 -2.017
H14 1.489 1.952 -1.801
H15 1.632 1.610 0.610
H16 -0.245 0.805 1.687
H17 -1.115 -0.537 -1.019
H18 -2.963 -1.207 0.115
H19 -2.021 0.346 2.572
H20 -3.735 -0.004 2.135

Forces:
C1 -1.785 0.709 0.752
C2 -0.220 1.746 0.831
C3 1.768 -0.022 -1.244
C4 3.742 2.106 3.291
C5 -4.645 -2.556 -0.175
C6 -0.031 -0.332 -0.547
C7 7.771 6.090 4.960
C8 -2.181 -1.113 -0.144
Cl9 0.268 0.473 -0.399
H10 0.296 0.212 -1.050
H11 1.736 -1.487 -0.323
H12 -0.057 -0.611 0.102
H13 -1.550 -0.190 -1.064
H14 -0.004 -0.302 -0.285
H15 -1.101 -0.758 -1.741
H16 0.468 0.279 0.373
H17 0.015 0.509 0.952
H18 -5.348 -5.045 -4.229
H19 0.190 0.086 -0.240
H20 0.670 0.209 0.177

# N#CC[C@H]1CC[C@@H]([N+](=O)[O-])CC1

Energy above the relaxed shape: 3.163 eV

Positions:
N1 -1.250 1.874 -3.754
C2 -1.549 1.040 -2.686
C3 -1.776 0.323 -1.711
C4 -0.787 0.561 -0.567
C5 -1.185 -0.280 0.642
C6 -0.227 -0.060 1.808
C7 1.245 -0.245 1.450
N8 1.577 -1.710 1.374
O9 1.020 -2.384 0.517
O10 2.386 -2.141 2.181
C11 1.626 0.456 0.150
C12 0.641 0.238 -0.994
H13 -2.797 0.515 -1.380
H14 -1.727 -0.718 -2.034
H15 -0.838 1.619 -0.289
H16 -2.196 -0.019 0.963
H17 -1.192 -1.334 0.360
H18 -0.483 -0.704 2.650
H19 -0.322 0.970 2.159
H20 1.874 0.104 2.263
H21 1.665 1.522 0.387
H22 2.634 0.163 -0.145
H23 0.684 -0.800 -1.329
H24 0.931 0.868 -1.836

Forces:
N1 -2.622 -7.364 9.448
C2 5.155 15.396 -20.336
C3 -2.403 -7.156 9.529
C4 0.260 -0.197 0.714
C5 0.013 -0.032 0.054
C6 -0.020 0.003 0.005
C7 0.030 0.005 0.012
N8 -0.014 -0.011 -0.010
O9 0.004 0.012 0.010
O10 0.003 -0.003 -0.003
C11 -0.044 0.011 -0.005
C12 0.015 -0.003 -0.047
H13 -0.244 -0.245 0.402
H14 -0.084 -0.432 0.308
H15 -0.038 -0.002 -0.068
H16 0.010 -0.002 -0.007
H17 -0.002 0.023 -0.002
H18 0.000 0.006 -0.001
H19 0.003 -0.003 0.003
H20 -0.001 0.001 0.004
H21 0.001 -0.004 -0.003
H22 -0.008 0.001 -0.002
H23 0.000 0.000 0.002
H24 -0.014 -0.004 -0.006

# CC#C[C@@H]1CC[C@H]1[SiH3]

Energy above the relaxed shape: 1.621 eV

Positions:
C1 -2.916 0.030 -2.505
C2 -1.753 -0.020 -1.711
C3 -0.668 -0.221 -1.045
C4 0.522 -0.427 -0.177
C5 0.644 -1.741 0.516
C6 1.353 -1.036 1.692
C7 0.577 0.290 1.093
Si8 1.509 1.946 1.174
H9 -3.710 0.432 -1.980
H10 -2.766 0.784 -3.315
H11 -3.258 -0.835 -2.955
H12 1.357 -0.124 -0.740
H13 -0.342 -2.124 0.732
H14 1.302 -2.546 -0.068
H15 2.359 -0.803 1.555
H16 1.031 -1.236 2.734
H17 -0.438 0.364 1.550
H18 0.690 3.026 0.499
H19 1.569 2.387 2.537
H20 2.677 1.794 0.599

Forces:
C1 0.485 2.668 -1.879
C2 6.755 -1.785 4.156
C3 -4.798 0.916 -2.797
C4 -2.314 0.278 -2.601
C5 2.799 -2.709 -1.304
C6 -3.554 1.669 0.543
C7 0.109 1.112 3.168
Si8 -5.209 0.325 1.010
H9 -1.740 0.723 1.347
H10 -0.014 -0.611 0.313
H11 -0.218 -2.075 -0.745
H12 1.389 -0.247 -0.916
H13 -0.056 -0.221 0.332
H14 -1.602 1.389 1.279
H15 1.828 -0.432 -0.053
H16 0.656 -0.248 -0.726
H17 0.709 -0.050 -0.192
H18 0.436 -0.422 0.028
H19 0.352 0.154 0.882
H20 3.987 -0.436 -1.848

# O=C(O)C/C=C/C=C/C=C\c1ccc(F)cc1

Energy above the relaxed shape: 2.278 eV

Positions:
O1 2.113 -3.790 4.200
C2 1.810 -4.385 3.145
O3 1.513 -5.713 3.110
C4 1.959 -3.843 1.732
C5 2.086 -2.268 1.722
C6 1.350 -1.593 0.997
C7 1.409 -0.116 0.962
C8 0.710 0.772 0.141
C9 0.880 2.153 0.088
C10 0.182 3.047 -0.632
C11 -1.074 2.762 -1.386
C12 -1.271 3.360 -2.616
C13 -2.361 3.183 -3.464
C14 -3.341 2.218 -3.060
F15 -4.317 2.018 -3.805
C16 -3.157 1.546 -1.832
C17 -2.071 1.762 -1.012
H18 1.470 -5.902 4.046
H19 2.831 -4.211 1.327
H20 1.112 -4.193 1.101
H21 2.810 -1.937 2.410
H22 0.551 -2.055 0.296
H23 2.215 0.402 1.608
H24 -0.087 0.195 -0.544
H25 1.671 2.490 0.726
H26 0.362 3.993 -0.540
H27 -0.503 4.155 -2.959
H28 -2.434 3.693 -4.370
H29 -3.916 0.799 -1.501
H30 -1.949 1.301 -0.033

Forces:
O1 -1.232 -1.566 -2.724
C2 1.777 0.909 1.242
O3 -0.172 1.244 0.228
C4 -2.354 2.527 0.987
C5 2.990 -7.253 3.701
C6 -5.794 5.134 -5.517
C7 0.924 2.449 -0.229
C8 -1.532 -5.681 -0.517
C9 0.155 1.048 0.081
C10 -2.625 -5.252 -0.300
C11 -0.615 -2.074 0.084
C12 1.437 2.585 -1.077
C13 -0.803 -2.375 2.332
C14 5.511 2.113 2.743
F15 -3.936 -1.112 -2.517
C16 -1.426 -1.002 -0.122
C17 1.801 2.044 -0.073
H18 -0.043 -0.700 0.555
H19 1.975 -1.191 -0.765
H20 0.549 0.303 0.458
H21 0.679 0.796 0.568
H22 1.438 0.684 1.270
H23 -1.255 -1.109 -0.784
H24 1.762 1.695 1.340
H25 0.468 0.496 0.145
H26 1.499 5.446 0.366
H27 -1.202 -1.444 0.620
H28 -0.219 0.683 -1.256
H29 0.571 0.726 -0.459
H30 -0.330 -0.123 -0.381

# C=CCc1ccno1

Energy above the relaxed shape: 0.882 eV

Positions:
C1 2.108 0.739 1.435
C2 1.303 -0.269 1.001
C3 0.926 -0.411 -0.498
C4 -0.483 -0.263 -0.707
C5 -1.500 0.207 0.018
C6 -2.594 0.068 -0.706
N7 -2.249 -0.499 -1.950
O8 -0.913 -0.738 -1.841
H9 2.309 0.814 2.507
H10 2.547 1.488 0.789
H11 0.933 -1.056 1.654
H12 1.234 -1.431 -0.859
H13 1.469 0.314 -1.080
H14 -1.434 0.801 0.983
H15 -3.565 0.302 -0.606

Forces:
C1 -1.004 -1.304 0.517
C2 0.912 1.031 -1.271
C3 2.188 -1.206 1.787
C4 0.631 -0.492 0.218
C5 1.814 2.763 5.047
C6 0.798 -2.547 -6.271
N7 -1.903 0.684 2.380
O8 -0.536 -0.058 -1.296
H9 0.114 0.019 -0.440
H10 -0.202 -0.102 -0.083
H11 0.005 0.368 0.067
H12 -0.233 0.912 0.279
H13 0.343 0.320 -0.230
H14 0.109 -1.254 -1.334
H15 -3.035 0.866 0.630

# CN(CC(=O)O)C(=O)CCN

Energy above the relaxed shape: 1.224 eV

Positions:
C1 -0.371 -0.969 -1.878
N2 0.567 -0.515 -0.868
C3 1.534 -1.470 -0.400
C4 0.939 -2.446 0.592
O5 -0.217 -2.502 0.908
O6 1.884 -3.276 1.072
C7 0.401 0.572 0.077
O8 1.010 0.748 0.947
C9 -0.817 1.473 -0.425
C10 -0.953 2.628 0.550
N11 -1.421 2.138 1.842
H12 -1.142 -1.611 -1.451
H13 -0.840 -0.123 -2.368
H14 0.177 -1.530 -2.632
H15 2.356 -0.952 0.088
H16 1.934 -2.036 -1.241
H17 1.440 -3.871 1.689
H18 -0.642 1.848 -1.436
H19 -1.749 0.905 -0.441
H20 0.002 3.161 0.605
H21 -1.697 3.321 0.159
H22 -0.672 1.617 2.279
H23 -1.637 2.915 2.451

Forces:
C1 -0.083 0.229 0.381
N2 1.165 0.602 1.375
C3 -0.233 -0.120 -0.295
C4 0.134 -0.090 -0.073
O5 -0.033 0.001 0.064
O6 -0.018 -0.036 0.043
C7 -11.117 -2.859 -15.278
O8 9.073 2.394 12.630
C9 0.842 0.048 0.978
C10 -0.240 0.114 -0.209
N11 0.007 0.000 -0.004
H12 -0.051 -0.025 -0.032
H13 -0.021 0.006 -0.026
H14 0.049 0.000 -0.004
H15 0.067 -0.061 -0.007
H16 0.090 -0.049 0.064
H17 -0.002 -0.018 0.017
H18 0.213 -0.119 0.097
H19 0.189 -0.138 0.099
H20 0.003 0.036 0.007
H21 -0.007 0.087 0.060
H22 -0.048 0.020 0.092
H23 0.019 -0.020 0.024